**Bond strengths of CSC1(CCO)CCC1OCCO, calculated (gas phase, 298.15 K, machine-learned potential, ±0.6 kcal/mol)**

{"bond": "C-S", "radicals_formed": "C[S] + OCCOC1CC[C]1CCO", "bond_dissociation_enthalpy_kcal_per_mol": 70.8}
{"bond": "C-S", "radicals_formed": "[CH3] + OCCOC1CCC1([S])CCO", "bond_dissociation_enthalpy_kcal_per_mol": 73.2}
{"bond": "C-O", "radicals_formed": "CSC1(CCO)CCC1[O] + [CH2]CO", "bond_dissociation_enthalpy_kcal_per_mol": 85.1}
{"bond": "C-C", "radicals_formed": "CS[C]1CCC1OCCO + [CH2]CO", "bond_dissociation_enthalpy_kcal_per_mol": 85.7}
{"bond": "C-C", "radicals_formed": "[CH2]OC1CCC1(CCO)SC + [CH2]O", "bond_dissociation_enthalpy_kcal_per_mol": 86.0}
{"bond": "C-C", "radicals_formed": "[CH2]C1(SC)CCC1OCCO + [CH2]O", "bond_dissociation_enthalpy_kcal_per_mol": 86.3}
{"bond": "C-O", "radicals_formed": "CSC1(CCO)[CH]CC1 + [O]CCO", "bond_dissociation_enthalpy_kcal_per_mol": 89.4}
{"bond": "C-H", "radicals_formed": "[CH2]SC1(CCO)CCC1OCCO + [H]", "bond_dissociation_enthalpy_kcal_per_mol": 93.6}
{"bond": "C-H", "radicals_formed": "CSC1(C[CH]O)CCC1OCCO + [H]", "bond_dissociation_enthalpy_kcal_per_mol": 94.3}
{"bond": "C-H", "radicals_formed": "CSC1(CCO)CC[C]1OCCO + [H]", "bond_dissociation_enthalpy_kcal_per_mol": 94.4}
{"bond": "C-O", "radicals_formed": "[CH2]CC1(SC)CCC1OCCO + [OH]", "bond_dissociation_enthalpy_kcal_per_mol": 95.6}
{"bond": "C-H", "radicals_formed": "CSC1(CCO)CCC1OC[CH]O + [H]", "bond_dissociation_enthalpy_kcal_per_mol": 95.8}
{"bond": "C-H", "radicals_formed": "CSC1([CH]CO)CCC1OCCO + [H]", "bond_dissociation_enthalpy_kcal_per_mol": 96.0}
{"bond": "C-O", "radicals_formed": "[CH2]COC1CCC1(CCO)SC + [OH]", "bond_dissociation_enthalpy_kcal_per_mol": 96.6}
{"bond": "C-H", "radicals_formed": "CSC1(CCO)CCC1O[CH]CO + [H]", "bond_dissociation_enthalpy_kcal_per_mol": 96.7}
{"bond": "C-H", "radicals_formed": "CSC1(CCO)C[CH]C1OCCO + [H]", "bond_dissociation_enthalpy_kcal_per_mol": 101.5}
{"bond": "C-H", "radicals_formed": "CSC1(CCO)[CH]CC1OCCO + [H]", "bond_dissociation_enthalpy_kcal_per_mol": 101.7}
{"bond": "O-H", "radicals_formed": "CSC1(CC[O])CCC1OCCO + [H]", "bond_dissociation_enthalpy_kcal_per_mol": 106.4}
{"bond": "O-H", "radicals_formed": "CSC1(CCO)CCC1OCC[O] + [H]", "bond_dissociation_enthalpy_kcal_per_mol": 108.5}